Tautomers (calculated, gas phase, 298.15 K, machine-learned potential, ±1.7 kJ/mol)

tautomer A	tautomer B	ΔH (A to B) (kJ/mol)	ΔG (A to B) (kJ/mol)
CC(C)Nc1cnns1	CC(C)N=c1cn[nH]s1	44	44
CC(C)Nc1ncon1	CC(C)N=c1nco[nH]1	89	89